Calculated bonds broken and formed (isolated molecules, 298.15 K, bond dissociation enthalpies in kJ/mol, ±2 kJ/mol):

C=CCCCCCC(C)=O + chloromethane (CCl) → CCCCC(C)=O + C=CCCCl: ΔH -6.6 kJ/mol
  broken: C-C in C=CCCCCCC(C)=O 373.7, C-Cl in chloromethane (CCl) 349.7
  formed: C-C in CCCCC(C)=O 374.6, C-Cl in C=CCCCl 355.4

C=CCCCCS + hydrogen ([H][H]) → C=CCCCC + hydrogen sulfide (S): ΔH -57.1 kJ/mol
  broken: C-S in C=CCCCCS 312.3, H-H in hydrogen ([H][H]) 435.4
  formed: C-H in C=CCCCC 424.3, S-H in hydrogen sulfide (S) 380.5

C=CCCCP(=O)(OC)OC + bromine (BrBr) → COP(=O)(CCBr)OC + C=CCBr: ΔH -23.6 kJ/mol
  broken: C-C in C=CCCCP(=O)(OC)OC 311.5, Br-Br in bromine (BrBr) 192.5
  formed: C-Br in COP(=O)(CCBr)OC 292.7, C-Br in C=CCBr 234.9